Conformers (computed, gas phase, atoms numbered as in the SMILES, hydrogens last, machine-learned potential, ±0.4 kJ/mol):

ClCCBc1cccs1

| conformer | shape | relative energy (kJ/mol) |
| --- | --- | --- |
| 1 | Cl1-C2-C3-B4 62°; C2-C3-B4-C5 -147°; C3-B4-C5-C6 -175° | 0.0 |
| 2 | Cl1-C2-C3-B4 175°; C2-C3-B4-C5 156°; C3-B4-C5-C6 174° | 0.7 |
| 3 | Cl1-C2-C3-B4 180°; C2-C3-B4-C5 -180°; C3-B4-C5-C6 180° | 1.1 |
| 4 | Cl1-C2-C3-B4 180°; C2-C3-B4-C5 180°; C3-B4-C5-C6 0° | 2.1 |

O=C(Oc1cnc2ccccc2n1)c1ncccn1

| conformer | shape | relative energy (kJ/mol) |
| --- | --- | --- |
| 1 | O1-C2-O3-C4 -148°; C2-O3-C4-C5 -150°; O1-C2-C14-N15 34° | 0.0 |
| 2 | O1-C2-O3-C4 2°; C2-O3-C4-C5 59°; O1-C2-C14-N15 -155° | 1.7 |
| 3 | O1-C2-O3-C4 3°; C2-O3-C4-C5 60°; O1-C2-C14-N15 -162° | 1.8 |

CO/C=C/c1cccc([S@](C)=O)c1

| conformer | shape | relative energy (kJ/mol) |
| --- | --- | --- |
| 1 | C1-O2-C3-C4 1°; C3-C4-C5-C6 24°; C8-C9-S10-C11 -78° | 0.0 |
| 2 | C1-O2-C3-C4 -174°; C3-C4-C5-C6 -167°; C8-C9-S10-C11 -78° | 6.1 |
| 3 | C1-O2-C3-C4 166°; C3-C4-C5-C6 164°; C8-C9-S10-C11 -77° | 6.6 |
| 4 | C1-O2-C3-C4 -162°; C3-C4-C5-C6 22°; C8-C9-S10-C11 104° | 9.4 |
| 5 | C1-O2-C3-C4 -161°; C3-C4-C5-C6 24°; C8-C9-S10-C11 -79° | 9.4 |

CO/C=C\c1cccc([S@](C)=O)c1

| conformer | shape | relative energy (kJ/mol) |
| --- | --- | --- |
| 1 | C1-O2-C3-C4 179°; C3-C4-C5-C6 -178°; C8-C9-S10-C11 109° | 0.0 |
| 2 | C1-O2-C3-C4 -179°; C3-C4-C5-C6 -180°; C8-C9-S10-C11 102° | 0.0 |
| 3 | C1-O2-C3-C4 -175°; C3-C4-C5-C6 0°; C8-C9-S10-C11 -78° | 0.9 |
| 4 | C1-O2-C3-C4 -175°; C3-C4-C5-C6 -3°; C8-C9-S10-C11 102° | 1.9 |

COC/C=C\CC1CC1

| conformer | shape | relative energy (kJ/mol) |
| --- | --- | --- |
| 1 | C1-O2-C3-C4 -70°; O2-C3-C4-C5 120°; C4-C5-C6-C7 -115°; C5-C6-C7-C8 -80° | 0.0 |
| 2 | C1-O2-C3-C4 -71°; O2-C3-C4-C5 125°; C4-C5-C6-C7 -126°; C5-C6-C7-C8 155° | 0.1 |
| 3 | C1-O2-C3-C4 72°; O2-C3-C4-C5 -119°; C4-C5-C6-C7 -110°; C5-C6-C7-C8 -151° | 0.6 |
| 4 | C1-O2-C3-C4 71°; O2-C3-C4-C5 -119°; C4-C5-C6-C7 -108°; C5-C6-C7-C8 86° | 1.0 |
| 5 | C1-O2-C3-C4 -178°; O2-C3-C4-C5 -128°; C4-C5-C6-C7 125°; C5-C6-C7-C8 82° | 1.3 |

CSc1cccc2c(/C=C\c3cnsn3)ccnc12

| conformer | shape | relative energy (kJ/mol) |
| --- | --- | --- |
| 1 | C1-S2-C3-C4 125°; C7-C8-C9-C10 -61°; C9-C10-C11-C12 -23° | 0.0 |
| 2 | C1-S2-C3-C4 -126°; C7-C8-C9-C10 -124°; C9-C10-C11-C12 26° | 0.3 |
| 3 | C1-S2-C3-C4 125°; C7-C8-C9-C10 -118°; C9-C10-C11-C12 23° | 0.5 |
| 4 | C1-S2-C3-C4 -125°; C7-C8-C9-C10 -115°; C9-C10-C11-C12 22° | 0.6 |
| 5 | C1-S2-C3-C4 -125°; C7-C8-C9-C10 -69°; C9-C10-C11-C12 -13° | 1.0 |